## Bond dissociation enthalpies of C=CN1CC1, calculated (isolated molecules, 298.15 K, from a machine-learned potential, ±1.7 kJ/mol)

bond  radicals formed    bond dissociation enthalpy (kJ/mol)
C-N   [CH]=C + C1C[N]1   378.8
C-H   C=CN1[CH]C1 + [H]  430.0
C-H   C=[C]N1CC1 + [H]   436.5
C-H   [CH]=CN1CC1 + [H]  476.1